A distorted molecule: calculated positions (pm), displacements from the relaxed shape (pm), forces (nN, ±0.014) and work on the way back, half of force times distance (zJ); atoms in the order of the SMILES, hydrogens last

C=CC/C=C/OCC(=C)c1ccc(Cl)cc1

31
positions, displacements, forces, work
C -483.6 278.6 -91.1 -1.8 0.5 -5.8 -8.501 9.702 3.700 1
C -411.3 178.4 -87.5 -3.9 9.3 16.2 9.026 -9.780 -6.552 116
C -304.1 166.6 -214.8 -2.7 11.0 -5.8 2.051 -14.978 10.139 115
C -160.1 130.7 -158.6 5.3 -3.7 -9.8 -18.563 34.318 4.061 133
C -105.0 34.9 -169.2 -7.2 14.5 -2.8 20.613 -35.980 -3.029 331
O 27.1 -14.9 -113.4 3.5 -1.8 3.0 -4.415 5.022 -0.952 14
C 83.1 97.7 -29.9 -2.2 13.3 4.2 2.278 -12.835 0.548 87
C 204.7 17.2 28.3 -9.7 -11.7 10.2 8.850 18.611 -7.874 192
C 332.4 103.2 5.9 5.1 4.4 3.8 -9.705 -7.891 2.335 38
C 211.3 -98.0 93.7 1.2 1.7 2.7 -10.651 -3.343 4.532 3
C 315.5 -178.5 93.5 -6.7 4.6 -2.8 7.290 -7.837 2.192 46
C 314.0 -307.3 171.3 -6.5 -5.5 3.3 1.963 4.317 -3.922 25
C 197.2 -346.9 234.0 -7.5 -8.1 -0.9 5.651 -1.322 0.304 16
Cl 211.4 -491.5 328.3 10.1 -4.5 3.8 -0.837 -0.272 0.132 3
C 91.3 -267.0 235.2 0.3 -7.6 5.3 -6.469 7.656 -2.893 38
C 81.6 -135.9 158.4 -12.6 5.1 1.1 8.162 -8.578 2.487 72
H -556.2 285.5 -4.6 -0.2 2.4 2.4 0.687 0.539 -2.056 2
H -478.8 366.0 -158.1 -8.7 0.9 -9.5 0.284 -1.164 0.550 4
H -430.1 87.9 -28.8 -9.5 4.3 9.4 0.698 1.005 0.095 1
H -312.1 67.0 -276.1 12.8 -4.0 -1.8 -1.631 3.008 1.384 18
H -313.3 241.6 -271.7 -11.6 -3.6 -0.3 -0.497 9.384 -6.589 13
H -110.1 200.7 -94.6 15.4 -14.0 -6.4 -0.464 1.865 0.212 17
H -140.6 -53.8 -215.2 -3.3 6.4 11.6 -0.524 -1.030 -1.307 10
H 96.4 173.8 -94.3 -7.7 -1.6 -2.9 1.924 4.563 -2.297 8
H 12.0 105.4 42.6 -5.8 -4.7 -5.8 -2.902 1.989 3.406 6
H 422.8 77.6 44.5 2.0 10.7 -1.0 3.726 -1.995 2.236 8
H 341.8 183.8 -54.5 14.4 -7.8 -1.1 -1.207 3.997 -2.888 23
H 412.8 -151.9 36.0 1.3 4.0 -5.8 -3.113 -0.789 1.785 9
H 408.3 -365.6 171.3 1.0 0.4 0.3 -1.612 0.466 0.180 1
H 1.2 -296.3 286.1 -0.2 -6.1 4.5 -0.247 -0.301 0.226 -1
H -12.0 -93.8 142.7 -16.7 -13.3 -10.3 -1.862 1.648 -0.151 -5

Sum of the work: 1339 zJ. Energy above the relaxed shape: 1306 zJ